Bonds broken and formed, computed (gas phase, 298.15 K, bond dissociation enthalpies in kJ/mol, ±2 kJ/mol)

N#CCOC(=O)C(N)[N+](=O)[O-] + hydrogen bromide, Br → NBr + N#CCOC(=O)C[N+](=O)[O-]
Broken: N-C in N#CCOC(=O)C(N)[N+](=O)[O-] 379, Br-H in hydrogen bromide, Br 365
Formed: N-Br in NBr 218, C-H in N#CCOC(=O)C[N+](=O)[O-] 414
ΔH = 744 - 632 = 112 kJ/mol

OCCCCl + hydrogen sulfide, S → SCCCCl + water, O
Broken: C-O in OCCCCl 398, S-H in hydrogen sulfide, S 380
Formed: C-S in SCCCCl 316, O-H in water, O 496
ΔH = 778 - 812 = -34 kJ/mol

C[Si](C)(C)CC(=O)CCC#N + hydrogen bromide, Br → N#CCBr + CC(=O)C[Si](C)(C)C
Broken: C-C in C[Si](C)(C)CC(=O)CCC#N 330, Br-H in hydrogen bromide, Br 365
Formed: C-Br in N#CCBr 243, C-H in CC(=O)C[Si](C)(C)C 404
ΔH = 695 - 647 = 48 kJ/mol

CC(C)(C)CC(=O)Cl + methane, C → chloromethane, CCl + CC(C)(C)CC=O
Broken: Cl-C in CC(C)(C)CC(=O)Cl 352, C-H in methane, C 438
Formed: Cl-C in chloromethane, CCl 350, C-H in CC(C)(C)CC=O 369
ΔH = 790 - 719 = 71 kJ/mol